## Computed reaction enthalpies from bond strengths (gas phase, 298.15 K, bond dissociation enthalpies in kJ/mol, ±3 kJ/mol)

CSCCC(Br)c1ccc([N+](=O)[O-])cc1 + S → CSCS + CC(Br)c1ccc([N+](=O)[O-])cc1; broken C-C in CSCCC(Br)c1ccc([N+](=O)[O-])cc1 339.7, S-H in S 380.5; formed C-S in CSCS 280.5, C-H in CC(Br)c1ccc([N+](=O)[O-])cc1 417.5; ΔH 720.2 - 698.0 = 22.2 kJ/mol